**Conformers of O=C(O)[C@H]1C[N@]1CF (computed, gas phase, atoms numbered as in the SMILES, hydrogens last, ±0.1 kcal/mol)**

conformer,shape,energy above the lowest (kcal/mol)
1,O1-C2-O3-H9 174°; O1-C2-C4-C5 118°; C5-N6-C7-F8 -34°; hydrogen bond O3-H···N6 2.02 Å,0.00
2,O1-C2-O3-H9 0°; O1-C2-C4-C5 -26°; C5-N6-C7-F8 -33°,0.52
3,O1-C2-O3-H9 1°; O1-C2-C4-C5 148°; C5-N6-C7-F8 -33°,0.62
4,O1-C2-O3-H9 174°; O1-C2-C4-C5 118°; C5-N6-C7-F8 88°; hydrogen bond O3-H···N6 2.01 Å,2.29

14
O=C(O)[C@H]1C[N@]1CF conformer 1, 0.00 kcal/mol
O -2.08 -1.80 -1.28
C -1.02 -1.49 -0.81
O 0.00 -2.35 -0.71
C -0.74 -0.13 -0.26
C -0.39 0.02 1.19
N 0.64 0.10 0.16
C 1.22 1.37 -0.12
F 0.32 2.42 0.02
H 0.76 -1.84 -0.38
H -1.29 0.68 -0.71
H -0.70 0.94 1.66
H -0.34 -0.86 1.81
H 1.58 1.39 -1.15
H 2.03 1.55 0.58

14
O=C(O)[C@H]1C[N@]1CF conformer 2, 0.52 kcal/mol
O -1.72 0.74 -1.70
C -1.15 -0.26 -1.34
O -1.51 -1.50 -1.74
C 0.03 -0.31 -0.43
C 0.93 0.88 -0.38
N -0.02 0.63 0.68
C 0.48 0.16 1.93
F 1.61 -0.66 1.81
H -2.26 -1.39 -2.33
H 0.47 -1.28 -0.27
H 1.97 0.68 -0.19
H 0.68 1.73 -1.00
H -0.28 -0.44 2.42
H 0.77 1.01 2.54

14
O=C(O)[C@H]1C[N@]1CF conformer 3, 0.62 kcal/mol
O -2.45 -1.24 0.81
C -1.66 -0.80 0.02
O -1.96 -0.56 -1.27
C -0.25 -0.49 0.35
C 0.85 -0.65 -0.66
N 0.36 0.67 -0.29
C 1.19 1.49 0.53
F 1.96 0.77 1.44
H -2.89 -0.79 -1.38
H 0.01 -0.69 1.39
H 0.59 -0.96 -1.65
H 1.80 -0.96 -0.26
H 1.88 2.04 -0.11
H 0.56 2.16 1.10

14
O=C(O)[C@H]1C[N@]1CF conformer 4, 2.29 kcal/mol
O -1.93 2.02 -1.20
C -0.97 1.30 -1.15
O -0.08 1.21 -2.14
C -0.68 0.42 0.03
C -0.63 -1.06 -0.16
N 0.60 -0.28 -0.03
C 1.27 -0.39 1.24
F 2.12 -1.46 1.20
H 0.64 0.64 -1.81
H -1.04 0.79 0.98
H -0.92 -1.67 0.69
H -0.80 -1.48 -1.13
H 0.57 -0.56 2.07
H 1.85 0.51 1.42